# Computed enthalpies of isomers (gas phase, 298.15 K, ±1.4 kJ/mol)

## C17H15Cl

| isomer | ΔH relative to the lowest isomer listed (kJ/mol) |
| --- | --- |
| Clc1ccc(/C=C/c2cccc(C3CC3)c2)cc1 | 0 |
| Clc1ccc(/C=C\c2cccc(C3CC3)c2)cc1 | 8 |

## C4H7N3O

| isomer | ΔH relative to the lowest isomer listed (kJ/mol) |
| --- | --- |
| NCc1cnc(N)o1 | 0 |
| CC(C)c1nnon1 | 202 |